Computed positions (Å) and forces (kJ/mol/Å, ±0.9), one bond to hydrogen stretched or pressed. Atoms in the order of the SMILES, hydrogens last

molecule,bond,relaxed length (Å),length (Å),"force on H, away from its neighbour (kJ/mol/Å)",energy above the relaxed shape (kJ/mol)
C/N=C(/Cl)C[N+](=O)[O-],C1–H9,1.089,1.307,-376.5,50.3
C#CC/C=C/C=C/C=C/COC,C1–H13,1.062,1.168,-306.3,18.0
CO/C=N/OC(=O)COc1ccccc1,C11–H22,1.079,1.405,-465.6,101.7
COC[C@H]1C[C@H]1/C=C\c1ccncc1,C4–H20,1.082,1.298,-392.8,52.1

# C/N=C(/Cl)C[N+](=O)[O-]

atom,x (Å),y (Å),z (Å),Fx (kJ/mol/Å),Fy (kJ/mol/Å),Fz (kJ/mol/Å)
C1,-1.956,0.233,-0.085,126.7,76.8,-284.1
N2,-1.233,-0.929,0.421,-11.2,18.8,-18.9
C3,0.004,-0.854,0.599,8.3,-0.8,2.2
Cl4,0.867,-2.266,1.142,-1.9,1.4,0.8
C5,0.915,0.329,0.410,2.2,0.2,-1.9
N6,1.771,0.120,-0.803,-2.0,-0.1,4.7
O7,2.973,0.250,-0.675,3.3,1.5,-1.0
O8,1.181,-0.146,-1.838,-1.0,-1.4,-3.5
H9,-1.494,0.595,-1.253,-136.2,-101.7,336.0
H10,-3.001,-0.036,-0.189,4.9,2.1,-20.1
H11,-1.888,1.075,0.605,8.4,5.3,-13.7
H12,1.588,0.455,1.250,-0.6,-0.8,0.1
H13,0.348,1.235,0.219,-0.9,-1.2,-0.5

# C#CC/C=C/C=C/C=C/COC

atom,x (Å),y (Å),z (Å),Fx (kJ/mol/Å),Fy (kJ/mol/Å),Fz (kJ/mol/Å)
C1,-1.652,5.254,0.007,-285.6,72.8,-105.8
C2,-0.551,4.986,0.417,4.7,-1.4,2.0
C3,0.780,4.647,0.912,1.9,0.0,0.2
C4,1.070,3.173,0.960,-2.8,-2.9,-0.7
C5,0.221,2.202,0.599,1.9,3.2,1.1
C6,0.546,0.793,0.663,1.9,0.3,0.4
C7,-0.311,-0.182,0.303,-0.6,-2.0,0.0
C8,0.005,-1.594,0.361,-3.7,-0.4,-1.1
C9,-0.849,-2.566,0.009,3.1,2.3,0.8
C10,-0.527,-4.024,0.079,-0.2,-1.7,-0.3
O11,-0.657,-4.674,-1.174,0.7,0.8,0.7
C12,0.345,-4.281,-2.086,-0.1,-2.9,1.2
H13,-2.717,5.526,-0.388,279.3,-71.1,103.6
H14,0.904,5.071,1.911,-0.1,0.1,0.6
H15,1.527,5.141,0.286,0.3,-0.2,-0.3
H16,2.057,2.907,1.323,1.2,0.1,0.2
H17,-0.765,2.470,0.238,-1.0,0.3,-0.6
H18,1.534,0.523,1.022,-0.3,0.1,-0.1
H19,-1.299,0.090,-0.053,-0.6,0.2,-0.3
H20,0.995,-1.863,0.717,1.2,-0.5,0.2
H21,-1.836,-2.307,-0.359,-1.1,0.0,-0.3
H22,0.487,-4.163,0.474,0.2,-0.1,0.3
H23,-1.225,-4.538,0.739,0.3,0.4,0.2
H24,0.293,-3.214,-2.311,-0.3,2.8,-0.7
H25,1.342,-4.506,-1.692,-0.5,0.0,0.1
H26,0.184,-4.849,-2.997,0.5,-0.2,-1.1

# CO/C=N/OC(=O)COc1ccccc1

atom,x (Å),y (Å),z (Å),Fx (kJ/mol/Å),Fy (kJ/mol/Å),Fz (kJ/mol/Å)
C1,3.179,0.716,3.307,-1.7,-2.8,-0.9
O2,2.133,-0.238,3.079,-0.3,0.3,1.3
C3,1.216,0.130,2.196,1.7,-0.1,-0.1
N4,1.269,1.263,1.609,-0.5,0.3,-0.5
O5,0.109,1.347,0.780,0.7,1.3,-1.1
C6,0.351,2.019,-0.362,-6.1,-1.9,-0.6
O7,1.398,2.485,-0.705,3.7,3.3,0.0
C8,-0.924,2.141,-1.184,-1.1,7.9,1.0
O9,-1.913,1.186,-0.898,-1.3,-1.6,0.7
C10,-1.632,-0.115,-1.210,19.7,36.1,-5.9
C11,-0.472,-0.535,-1.852,290.0,246.0,-114.2
C12,-0.296,-1.894,-2.118,28.6,21.7,-12.6
C13,-1.258,-2.821,-1.752,-6.4,0.2,3.7
C14,-2.416,-2.386,-1.109,-2.8,1.1,1.3
C15,-2.605,-1.041,-0.838,0.6,-8.9,-1.3
H16,3.840,0.250,4.028,0.8,0.0,1.0
H17,2.762,1.640,3.698,-0.2,1.6,0.7
H18,3.701,0.925,2.377,1.2,0.7,-1.4
H19,0.440,-0.607,2.029,-0.5,-0.8,0.0
H20,-0.632,2.134,-2.234,-1.7,1.5,3.1
H21,-1.369,3.108,-0.956,-1.4,-0.4,1.5
H22,0.528,0.373,-2.239,-327.2,-306.4,126.1
H23,0.607,-2.215,-2.617,-1.4,-2.2,0.3
H24,-1.112,-3.871,-1.961,1.8,2.4,-0.4
H25,-3.175,-3.098,-0.817,0.3,-0.3,-0.4
H26,-3.496,-0.684,-0.340,3.6,1.0,-1.5

# COC[C@H]1C[C@H]1/C=C\c1ccncc1

atom,x (Å),y (Å),z (Å),Fx (kJ/mol/Å),Fy (kJ/mol/Å),Fz (kJ/mol/Å)
C1,2.725,0.786,-2.074,-0.7,2.3,-0.9
O2,1.349,0.660,-1.800,1.9,-1.2,0.2
C3,0.815,-0.517,-2.368,-10.5,21.8,-9.3
C4,-0.635,-0.586,-2.016,-200.0,262.2,-117.6
C5,-1.333,-1.908,-1.905,-7.3,12.9,-6.3
C6,-1.056,-1.109,-0.658,-6.9,11.4,-5.2
C7,-0.057,-1.613,0.308,4.4,0.0,3.6
C8,0.222,-1.070,1.502,-2.0,-0.8,-4.6
C9,-0.343,0.182,2.024,-0.4,2.6,0.8
C10,-0.681,0.303,3.373,0.1,0.1,0.7
C11,-1.214,1.497,3.837,-0.2,-2.4,0.9
N12,-1.418,2.570,3.068,0.8,1.2,-1.6
C13,-1.068,2.457,1.784,-0.7,1.0,-2.1
C14,-0.535,1.306,1.218,0.8,1.2,-0.2
H15,3.067,1.708,-1.612,-0.9,-1.5,0.2
H16,2.910,0.835,-3.152,0.3,-0.3,-0.1
H17,3.286,-0.056,-1.660,1.9,-1.1,1.0
H18,0.949,-0.499,-3.457,0.3,-0.7,0.7
H19,1.348,-1.395,-1.983,-3.2,-2.6,2.9
H20,-1.340,0.407,-2.466,217.2,-298.5,134.4
H21,-2.350,-1.982,-2.257,2.1,-1.0,1.8
H22,-0.734,-2.797,-2.049,2.5,-1.9,-2.2
H23,-1.895,-0.588,-0.218,0.7,-2.2,0.4
H24,0.452,-2.535,0.047,-0.5,0.6,0.2
H25,0.904,-1.596,2.159,0.5,-0.9,1.1
H26,-0.540,-0.528,4.051,-0.1,0.4,0.0
H27,-1.493,1.600,4.878,0.5,-0.4,0.1
H28,-1.219,3.339,1.173,0.5,-1.9,1.5
H29,-0.236,1.294,0.179,-1.0,-0.1,-0.1